## Computed conformers (gas phase, atoms numbered as in the SMILES, hydrogens last, ±0.4 kJ/mol)

### O[C@@H]([C@H]1CCSC1)[C@H](NCc1cncnn1)Nc1ccccn1

conformer: shape | ΔE (kJ/mol)
1: H24-O1-C2-C3 145°; O1-C2-C3-C4 -173°; O1-C2-C8-N9 91°; C2-C8-N9-C10 -63°; C8-N9-C10-C11 96°; hydrogen bond O1-H···N16 1.91 Å | 0.00
2: H24-O1-C2-C3 -78°; O1-C2-C3-C4 -173°; O1-C2-C8-N9 38°; C2-C8-N9-C10 153°; C8-N9-C10-C11 84°; hydrogen bond O1-H···N23 1.84 Å | 2.92
3: H24-O1-C2-C3 -174°; O1-C2-C3-C4 67°; O1-C2-C8-N9 174°; C2-C8-N9-C10 -170°; C8-N9-C10-C11 -52° | 10.33
4: H24-O1-C2-C3 -162°; O1-C2-C3-C4 -59°; O1-C2-C8-N9 171°; C2-C8-N9-C10 114°; C8-N9-C10-C11 70° | 17.34
5: H24-O1-C2-C3 56°; O1-C2-C3-C4 -176°; O1-C2-C8-N9 76°; C2-C8-N9-C10 -81°; C8-N9-C10-C11 173° | 17.63

### O[C@@H]([C@@H]1CCSC1)[C@H]1OCN[C@@H]2NCC[C@@H]21

1: H17-O1-C2-C3 -78°; O1-C2-C3-C4 -61°; O1-C2-C8-O9 -58°; hydrogen bond O1-H···O9 2.23 Å | 0.00
2: H17-O1-C2-C3 -78°; O1-C2-C3-C4 -60°; O1-C2-C8-O9 -59°; hydrogen bond O1-H···O9 2.22 Å | 1.64
3: H17-O1-C2-C3 -156°; O1-C2-C3-C4 63°; O1-C2-C8-O9 47°; C2 on C8 axial; N13 on C12 equatorial; C15 on C16 axial; hydrogen bond O1-H···O9 2.08 Å | 4.81
4: H17-O1-C2-C3 -141°; O1-C2-C3-C4 -54°; O1-C2-C8-O9 33°; C2 on C8 axial; N13 on C12 equatorial; C15 on C16 axial; hydrogen bond O1-H···O9 1.95 Å | 7.97
5: H17-O1-C2-C3 62°; O1-C2-C3-C4 -63°; O1-C2-C8-O9 -79°; C2 on C8 axial; N13 on C12 equatorial; C15 on C16 axial | 10.69

### O[C@@H]([C@@H]1CCSC1)[C@H]1OCN[C@@H]2NCC[C@H]21

1: H17-O1-C2-C3 -164°; O1-C2-C3-C4 52°; O1-C2-C8-O9 41°; hydrogen bond O1-H···O9 2.00 Å | 0.00
2: H17-O1-C2-C3 -144°; O1-C2-C3-C4 53°; O1-C2-C8-O9 35°; C2 on C8 axial; N13 on C12 equatorial; C15 on C16 equatorial; hydrogen bond O1-H···O9 1.99 Å | 0.85
3: H17-O1-C2-C3 -72°; O1-C2-C3-C4 -61°; O1-C2-C8-O9 -63° | 1.45
4: H17-O1-C2-C3 -80°; O1-C2-C3-C4 54°; O1-C2-C8-O9 -57°; hydrogen bond O1-H···O9 2.25 Å | 6.05
5: H17-O1-C2-C3 -107°; O1-C2-C3-C4 -56°; O1-C2-C8-O9 8°; C2 on C8 axial; N13 on C12 equatorial; C15 on C16 equatorial; hydrogen bond O1-H···O9 1.97 Å | 9.29

### O[C@@H](C1CCSCC1)N1CC[C@H]2OCC[C@@]2(Oc2cnncn2)C1

1: H25-O1-C2-C3 -178°; O1-C2-C3-C4 51°; O1-C2-N9-C10 -68°; C15-C16-O17-C18 66°; C16-O17-C18-C19 -177°; C2 on C3 equatorial; C2 on N9 equatorial; O13 on C12 equatorial; C15 on C16 axial; O17 on C16 equatorial | 0.00
2: H25-O1-C2-C3 58°; O1-C2-C3-C4 46°; O1-C2-N9-C10 71°; C15-C16-O17-C18 66°; C16-O17-C18-C19 -177°; C2 on C3 equatorial; C2 on N9 equatorial; O13 on C12 equatorial; C15 on C16 axial; O17 on C16 equatorial | 0.76
3: H25-O1-C2-C3 58°; O1-C2-C3-C4 43°; O1-C2-N9-C10 68°; C15-C16-O17-C18 -169°; C16-O17-C18-C19 178°; C2 on C3 equatorial; C2 on N9 equatorial; O13 on C12 equatorial; C15 on C16 axial; O17 on C16 equatorial | 6.64
4: H25-O1-C2-C3 53°; O1-C2-C3-C4 -178°; O1-C2-N9-C10 -59°; C15-C16-O17-C18 78°; C16-O17-C18-C19 162° | 15.81
5: H25-O1-C2-C3 60°; O1-C2-C3-C4 -72°; O1-C2-N9-C10 169°; C15-C16-O17-C18 64°; C16-O17-C18-C19 170° | 21.56

### O[C@@H](C1CCSCC1)N1CC[C@H]2OCC[C@]2(Oc2cnncn2)C1

1: H25-O1-C2-C3 157°; O1-C2-C3-C4 171°; O1-C2-N9-C10 74°; C15-C16-O17-C18 -73°; C16-O17-C18-C19 -173° | 0.00
2: H25-O1-C2-C3 163°; O1-C2-C3-C4 -86°; O1-C2-N9-C10 72°; C15-C16-O17-C18 -79°; C16-O17-C18-C19 -170° | 15.47
3: H25-O1-C2-C3 -76°; O1-C2-C3-C4 -62°; O1-C2-N9-C10 -167°; C15-C16-O17-C18 -68°; C16-O17-C18-C19 179° | 15.90
4: H25-O1-C2-C3 46°; O1-C2-C3-C4 179°; O1-C2-N9-C10 91°; C15-C16-O17-C18 -74°; C16-O17-C18-C19 -172° | 17.87
5: H25-O1-C2-C3 -177°; O1-C2-C3-C4 179°; O1-C2-N9-C10 -72°; C15-C16-O17-C18 -74°; C16-O17-C18-C19 -177° | 18.61

### O[C@@H]([C@@H]1CN1)[C@]12CCCC[C@@H]1C2

1: H13-O1-C2-C3 35°; O1-C2-C3-C4 39°; O1-C2-C6-C7 163°; C2 on C6 axial; C12 on C6 equatorial; C12 on C11 equatorial; hydrogen bond O1-H···N5 2.05 Å | 0.00
2: H13-O1-C2-C3 34°; O1-C2-C3-C4 39°; O1-C2-C6-C7 157°; hydrogen bond O1-H···N5 2.05 Å | 6.73
3: H13-O1-C2-C3 -36°; O1-C2-C3-C4 115°; O1-C2-C6-C7 161°; C2 on C6 axial; C12 on C6 equatorial; C12 on C11 equatorial; hydrogen bond O1-H···N5 2.16 Å | 8.50
4: H13-O1-C2-C3 38°; O1-C2-C3-C4 35°; O1-C2-C6-C7 -90°; hydrogen bond O1-H···N5 2.06 Å | 12.31
5: H13-O1-C2-C3 48°; O1-C2-C3-C4 -79°; O1-C2-C6-C7 165°; C2 on C6 axial; C12 on C6 equatorial; C12 on C11 equatorial | 14.75